Electron affinities of radicals, calculated (gas phase, 298.15 K, ±0.5 kcal/mol)

radical,anion,electron affinity (kcal/mol)
O=C1NC[C]1CCO,O=C1NC[C-]1CCO,43.5
[O]CCC1CNC1=O,O=C1NCC1CC[O-],51.5
O=C1[N]CC1CCO,O=C1[N-]CC1CCO,74.2